# Computed bond dissociation enthalpies of CC(C)c1cc(S(C)(=O)=O)cc(C(N)=O)n1 (isolated molecules, 298.15 K, ±0.6 kcal/mol)

bond	radicals formed	bond dissociation enthalpy (kcal/mol)
C-S	CC(C)c1cc([S](=O)=O)cc(C(N)=O)n1 + [CH3]	72.3
C-C	[CH3] + C[CH]c1cc(S(C)(=O)=O)cc(C(N)=O)n1	77.3
C-S	CC(C)c1c[c]cc(C(N)=O)n1 + C[S](=O)=O	79.8
C-H	C[C](C)c1cc(S(C)(=O)=O)cc(C(N)=O)n1 + [H]	86.0
C-C	CC(C)c1cc(S(C)(=O)=O)c[c]n1 + N[C]=O	99.2
C-C	C[CH]C + CS(=O)(=O)c1c[c]nc(C(N)=O)c1	100.0
C-H	[CH2]C(C)c1cc(S(C)(=O)=O)cc(C(N)=O)n1 + [H]	102.2
C-H	[CH2]S(=O)(=O)c1cc(C(N)=O)nc(C(C)C)c1 + [H]	104.6
C-N	CC(C)c1cc(S(C)(=O)=O)cc([C]=O)n1 + [NH2]	105.2
C-H	CC(C)c1[c]c(S(C)(=O)=O)cc(C(N)=O)n1 + [H]	115.3
C-H	CC(C)c1cc(S(C)(=O)=O)[c]c(C(N)=O)n1 + [H]	116.8
N-H	CC(C)c1cc(S(C)(=O)=O)cc(C([NH])=O)n1 + [H]	116.9